Electron affinities of radicals, computed (gas phase, 298.15 K, machine-learned potential, ±0.019 eV):

radical: anion | electron affinity (eV)
- C=CC1=CN=C[N]1: C=Cc1cnc[n-]1 | 2.608